# Computed bond lengths and angles of Fc1cccc(N[C@H](F)[C@H]2CSCc3nnccc32)c1 (isolated molecules, atoms numbered as in the SMILES, hydrogens last)

bond: length (Å)
F1-C2: 1.344
C2:C3: 1.381
C3:C4: 1.393
C4:C5: 1.386
C5:C6: 1.399
C6-N7: 1.393
N7-C8: 1.405
C8-F9: 1.407
C8-C10: 1.530
C10-C11: 1.530
C11-S12: 1.806
S12-C13: 1.798
C13-C14: 1.504
C14:N15: 1.337
N15:N16: 1.326
N16:C17: 1.331
C17:C18: 1.388
C18:C19: 1.385
C6:C20: 1.396
C20:C2: 1.384
C19-C10: 1.518
C19:C14: 1.404
C3-H21: 1.079
C4-H22: 1.080
C5-H23: 1.082
N7-H24: 1.008
C8-H25: 1.094
C10-H26: 1.093
C11-H27: 1.089
C11-H28: 1.090
C13-H29: 1.092
C13-H30: 1.087
C17-H31: 1.081
C18-H32: 1.079
C20-H33: 1.079

angle: value (degrees)
F1-C2-C3: 118.8
F1-C2-C20: 117.8
C3-C2-C20: 123.4
C2-C3-C4: 117.4
C3-C4-C5: 121.1
C4-C5-C6: 120.1
C5-C6-N7: 119.5
C5-C6-C20: 119.6
N7-C6-C20: 120.9
C6-N7-C8: 121.0
N7-C8-F9: 110.0
N7-C8-C10: 113.5
F9-C8-C10: 108.1
C8-C10-C11: 110.7